Computed conformers (gas phase, atoms numbered as in the SMILES, hydrogens last, ±0.4 kJ/mol)

CC(C)(C)CNC(=O)Cc1ccccc1:

conformer: shape | energy above the lowest (kJ/mol)
- 1: C1-C2-C5-N6 60°; C2-C5-N6-C7 102°; C5-N6-C7-O8 3°; N6-C7-C9-C10 12°; C7-C9-C10-C11 -97° | 0.0
- 2: C1-C2-C5-N6 -60°; C2-C5-N6-C7 -103°; C5-N6-C7-O8 -5°; N6-C7-C9-C10 -25°; C7-C9-C10-C11 -81° | 0.1
- 3: C1-C2-C5-N6 -179°; C2-C5-N6-C7 -102°; C5-N6-C7-O8 -3°; N6-C7-C9-C10 -4°; C7-C9-C10-C11 97° | 0.3
- 4: C1-C2-C5-N6 180°; C2-C5-N6-C7 -97°; C5-N6-C7-O8 -9°; N6-C7-C9-C10 -82°; C7-C9-C10-C11 -67° | 3.0

O=C(CS)C(=O)Cc1ccco1:

- 1: O1-C2-C3-S4 -112°; C2-C3-S4-H15 -78°; O1-C2-C5-O6 -151°; C2-C5-C7-C8 70°; C5-C7-C8-C9 -104° | 0.0
- 2: O1-C2-C3-S4 -108°; C2-C3-S4-H15 -77°; O1-C2-C5-O6 -167°; C2-C5-C7-C8 178°; C5-C7-C8-C9 107° | 2.8
- 3: O1-C2-C3-S4 114°; C2-C3-S4-H15 78°; O1-C2-C5-O6 150°; C2-C5-C7-C8 -80°; C5-C7-C8-C9 -95° | 4.1
- 4: O1-C2-C3-S4 -14°; C2-C3-S4-H15 28°; O1-C2-C5-O6 177°; C2-C5-C7-C8 -175°; C5-C7-C8-C9 -105° | 6.9

O=CCCOC(F)(F)F:

- 1: O1-C2-C3-C4 0°; C2-C3-C4-O5 180°; C3-C4-O5-C6 -179°; C4-O5-C6-F7 60° | 0.0
- 2: O1-C2-C3-C4 -14°; C2-C3-C4-O5 -74°; C3-C4-O5-C6 175°; C4-O5-C6-F7 -61° | 1.9
- 3: O1-C2-C3-C4 0°; C2-C3-C4-O5 -177°; C3-C4-O5-C6 -101°; C4-O5-C6-F7 -63° | 2.8
- 4: O1-C2-C3-C4 -144°; C2-C3-C4-O5 63°; C3-C4-O5-C6 -179°; C4-O5-C6-F7 61° | 4.8
- 5: O1-C2-C3-C4 -120°; C2-C3-C4-O5 -64°; C3-C4-O5-C6 179°; C4-O5-C6-F7 59° | 6.3